## Conformers, computed (isolated molecules, atoms numbered as in the SMILES, hydrogens last, from a machine-learned potential, ±0.4 kJ/mol)

### CC(C)C[C@](O)(C#N)[Si](C)(C)C

| conformer | shape | energy above the lowest (kJ/mol) |
| --- | --- | --- |
| 1 | C1-C2-C4-C5 173°; C2-C4-C5-O6 76°; C4-C5-O6-H22 -180°; C4-C5-Si9-C10 -53° | 0.00 |
| 2 | C1-C2-C4-C5 174°; C2-C4-C5-O6 -169°; C4-C5-O6-H22 -56°; C4-C5-Si9-C10 78° | 1.62 |
| 3 | C1-C2-C4-C5 136°; C2-C4-C5-O6 170°; C4-C5-O6-H22 -55°; C4-C5-Si9-C10 -173° | 3.64 |
| 4 | C1-C2-C4-C5 61°; C2-C4-C5-O6 42°; C4-C5-O6-H22 66°; C4-C5-Si9-C10 -67° | 6.44 |
| 5 | C1-C2-C4-C5 64°; C2-C4-C5-O6 -73°; C4-C5-O6-H22 -167°; C4-C5-Si9-C10 -76° | 6.87 |

### CN(CBr)[C@]1(C(=O)O)Cc2nc[nH]c2C[C@H]1/C=N\O

| conformer | shape | energy above the lowest (kJ/mol) |
| --- | --- | --- |
| 1 | C1-N2-C3-Br4 69°; C1-N2-C5-C6 66°; N2-C5-C6-O7 41°; C5-C6-O8-H25 -178°; C15-C16-C17-N18 -83° | 0.00 |
| 2 | C1-N2-C3-Br4 66°; C1-N2-C5-C6 61°; N2-C5-C6-O7 -133°; C5-C6-O8-H25 179°; C15-C16-C17-N18 -96° | 1.40 |
| 3 | C1-N2-C3-Br4 -73°; C1-N2-C5-C6 136°; N2-C5-C6-O7 92°; C5-C6-O8-H25 173°; C15-C16-C17-N18 -136° | 8.65 |
| 4 | C1-N2-C3-Br4 74°; C1-N2-C5-C6 -163°; N2-C5-C6-O7 -78°; C5-C6-O8-H25 -176°; C15-C16-C17-N18 -79° | 12.59 |

### C[C@H]1C[C@H](C(C)(C)C)[C@@H](S(C)(=O)=O)[C@@H]1Cl

| conformer | shape | energy above the lowest (kJ/mol) |
| --- | --- | --- |
| 1 | C3-C4-C5-C6 -54°; C4-C9-S10-C11 -179° | 0.00 |
| 2 | C3-C4-C5-C6 177°; C4-C9-S10-C11 -165° | 13.84 |
| 3 | C3-C4-C5-C6 -177°; C4-C9-S10-C11 57° | 16.82 |